Isomers (calculated, isolated molecules, 298.15 K, from a machine-learned potential, ±0.011 eV)

C8H13ClO:

isomer: relative enthalpy (eV)
- CC(=O)[C@@H]1CCCC[C@H]1Cl: 0.000
- CC(=O)[C@@H]1CCCC[C@@H]1Cl: 0.047

C16H23N5OS:

- CS[C@@H]1NC[C@@H]2C[C@@H](/C=C\c3cnc(NC(C)=O)nn3)CC[C@H]21: 0.197
- CS[C@@H]1NC[C@@H]2C[C@H](/C=C\c3cnc(NC(C)=O)nn3)CC[C@H]21: 0.077
- CS[C@@H]1NC[C@@H]2C[C@@H](/C=C/c3cnc(NC(C)=O)nn3)CC[C@H]21: 0.068
- CS[C@@H]1NC[C@@H]2C[C@H](/C=C/c3cnc(NC(C)=O)nn3)CC[C@H]21: 0.000